## Molecules in contact, calculated (isolated molecules, best geometry found, against the relaxed molecules far apart, machine-learned potential, ±0.4 kJ/mol)

pair,interaction energy (kJ/mol),closest contact
CC(=S)OCBr with CS,-11.7,O···H 2.59 Å
c1cc[nH+]cc1 with Oc1ccccc1,-70.7,H···O 1.73 Å